**Computed enthalpies of isomers of C7H9ClOS (gas phase, 298.15 K, ±0.5 kcal/mol)**

isomer: ΔH relative to the lowest isomer listed (kcal/mol)
- OCCc1ccc(CCl)s1: 0.0
- C#CCCSC(=O)CCCl: 29.5
- ClCCSCc1ccco1: 9.3
- C=C[C@H](CCl)S/C=C/C=O: 26.9
- COC[C@H](Cl)c1cccs1: 11.2
- C=C[C@H](C=O)S/C=C/CCl: 31.7
- C=C[C@H](Cl)S/C=C\[C@@H]1CO1: 53.9
- CS[C@H](Cl)Cc1ccco1: 8.9